**Electron affinities of radicals (computed, gas phase, 298.15 K, from a machine-learned potential, ±2 kJ/mol)**

radical: anion; electron affinity (kJ/mol)
[CH2]C(=O)Nc1cccc2cc(CO)[nH]c12: [CH2-]C(=O)Nc1cccc2cc(CO)[nH]c12; 230
CC(=O)[N]c1cccc2cc(CO)[nH]c12: CC(=O)[N-]c1cccc2cc(CO)[nH]c12; 273
CC(=O)Nc1cccc2c1[N]C(CO)=C2: CC(=O)Nc1cccc2cc(CO)[n-]c12; 285
NC[S]: NC[S-]; 206
[NH]c1cc(C(=O)O)[nH]n1: [NH-]c1cc(C(=O)O)[nH]n1; 167
Nc1cc(C([O])=O)[nH]n1: Nc1cc(C(=O)[O-])[nH]n1; 384
NC1=N[N]C(C(=O)O)=C1: Nc1cc(C(=O)O)[n-]n1; 272
[C]#CC1CCCCC1C#C: [C-]#CC1CCCCC1C#C; 301
C=C(C)CC(C[NH])P(C)C: C=C(C)CC(C[NH-])P(C)C; 101